Conformers, computed (gas phase, atoms numbered as in the SMILES, hydrogens last, from a machine-learned potential, ±0.1 kcal/mol):

O=[N+]([O-])c1cc(/C=C\c2nnsn2)c(/C=N\O)cn1

conformer: shape | energy above the lowest (kcal/mol)
- 1: O1-N2-C4-C5 -178°; C5-C6-C7-C8 -131°; C7-C8-C9-N10 26°; C6-C14-C15-N16 -142°; C15-N16-O17-H24 176° | 0.00
- 2: O1-N2-C4-C5 -172°; C5-C6-C7-C8 -58°; C7-C8-C9-N10 169°; C6-C14-C15-N16 150°; C15-N16-O17-H24 -177° | 0.51

O=[N+]([O-])c1cc(C[C@H]2CCC[C@H]3CCCC[C@@H]32)ccn1

- 1: O1-N2-C4-C5 176°; C5-C6-C7-C8 69°; C6-C7-C8-C9 59°; C7 on C8 equatorial; C13 on C12 equatorial; C16 on C17 equatorial; C11 on C12 equatorial; C8 on C17 equatorial | 0.00
- 2: O1-N2-C4-C5 4°; C5-C6-C7-C8 -110°; C6-C7-C8-C9 58°; C7 on C8 equatorial; C13 on C12 equatorial; C16 on C17 equatorial; C11 on C12 equatorial; C8 on C17 equatorial | 0.06
- 3: O1-N2-C4-C5 -5°; C5-C6-C7-C8 -46°; C6-C7-C8-C9 155°; C7 on C8 equatorial; C13 on C12 equatorial; C16 on C17 equatorial; C11 on C12 equatorial; C8 on C17 equatorial | 1.37
- 4: O1-N2-C4-C5 -1°; C5-C6-C7-C8 132°; C6-C7-C8-C9 153°; C7 on C8 equatorial; C13 on C12 equatorial; C16 on C17 equatorial; C11 on C12 equatorial; C8 on C17 equatorial | 1.47

O=[N+]([O-])c1cc(C[C@H]2CCC[C@@H]3CCCC[C@H]32)ccn1

- 1: O1-N2-C4-C5 177°; C5-C6-C7-C8 73°; C6-C7-C8-C9 64° | 0.00
- 2: O1-N2-C4-C5 176°; C5-C6-C7-C8 -107°; C6-C7-C8-C9 65° | 0.08
- 3: O1-N2-C4-C5 6°; C5-C6-C7-C8 -32°; C6-C7-C8-C9 174° | 0.18
- 4: O1-N2-C4-C5 -1°; C5-C6-C7-C8 145°; C6-C7-C8-C9 174° | 0.43

O=[N+]([O-])c1cc(C[C@H]2CCC[C@@H]3CCCC[C@@H]32)ccn1

- 1: O1-N2-C4-C5 178°; C5-C6-C7-C8 74°; C6-C7-C8-C9 67° | 0.00
- 2: O1-N2-C4-C5 0°; C5-C6-C7-C8 -106°; C6-C7-C8-C9 66° | 0.06
- 3: O1-N2-C4-C5 2°; C5-C6-C7-C8 -109°; C6-C7-C8-C9 61° | 0.53
- 4: O1-N2-C4-C5 2°; C5-C6-C7-C8 -92°; C6-C7-C8-C9 -63° | 0.87
- 5: O1-N2-C4-C5 5°; C5-C6-C7-C8 -73°; C6-C7-C8-C9 169° | 1.40